# Bond dissociation enthalpy by substituent, calculated (gas phase, 298.15 K, ±3 kJ/mol)

substituent: molecule, product, bond dissociation enthalpy (kJ/mol)
- bromo: N#Cc1ccc(C(Cl)CBr)cc1, N#Cc1ccc([C](Cl)CBr)cc1 + [H], 355
- H: CC(Cl)c1ccc(C#N)cc1, C[C](Cl)c1ccc(C#N)cc1 + [H], 356
- 2-oxopropyl: CC(=O)CCC(Cl)c1ccc(C#N)cc1, CC(=O)CC[C](Cl)c1ccc(C#N)cc1 + [H], 359
- mercapto: N#Cc1ccc(C(Cl)CS)cc1, N#Cc1ccc([C](Cl)CS)cc1 + [H], 360
- 4-chlorophenyl: N#Cc1ccc(C(Cl)Cc2ccc(Cl)cc2)cc1, N#Cc1ccc([C](Cl)Cc2ccc(Cl)cc2)cc1 + [H], 363
- propynyl: CC#CCC(Cl)c1ccc(C#N)cc1, CC#CC[C](Cl)c1ccc(C#N)cc1 + [H], 364